Calculated bonds broken and formed (isolated molecules, 298.15 K, bond dissociation enthalpies in kcal/mol, ±0.6 kcal/mol)

CC(CCCO)c1ccccc1 + CCl -> CC(C)CCCO + Clc1ccccc1; broken C-C in CC(CCCO)c1ccccc1 101.4, C-Cl in CCl 83.6; formed C-C in CC(C)CCCO 87.8, C-Cl in Clc1ccccc1 96.9; ΔH 185.0 - 184.7 = 0.3 kcal/mol

N#CC(Cc1ccco1)=NO + O -> Oc1ccco1 + CC(C#N)=NO; broken C-C in N#CC(Cc1ccco1)=NO 97.8, O-H in O 118.6; formed C-O in Oc1ccco1 118.0, C-H in CC(C#N)=NO 89.2; ΔH 216.4 - 207.2 = 9.2 kcal/mol

COC(=O)CC(=O)Nc1cccc(C(C)(C)C)c1 + Cl -> CCl + COC(=O)CC(=O)Nc1cccc(C(C)C)c1; broken C-C in COC(=O)CC(=O)Nc1cccc(C(C)(C)C)c1 76.1, Cl-H in Cl 103.0; formed C-Cl in CCl 83.6, C-H in COC(=O)CC(=O)Nc1cccc(C(C)C)c1 86.9; ΔH 179.1 - 170.5 = 8.6 kcal/mol

CC(C)c1coc(C(N)=O)n1 + [H][H] -> CCC + NC(=O)c1ncco1; broken C-C in CC(C)c1coc(C(N)=O)n1 110.2, H-H in [H][H] 104.1; formed C-H in CCC 98.4, C-H in NC(=O)c1ncco1 119.5; ΔH 214.3 - 217.9 = -3.6 kcal/mol